Computed dissociation curves (isolated molecules, molecules kept rigid in the shapes that they have in contact, zero with the same shapes far apart, machine-learned potential, ±0.1 kcal/mol)

**cyanide ([C-]#N) and urea (NC(N)=O), N···H**

| distance (Å) | interaction energy (kcal/mol) |
| --- | --- |
| 1.58 | -22.3 |
| 1.78 | -27.1 |
| 1.98 | -28.3 |
| 2.18 | -27.6 |
| 2.38 | -25.9 |
| 2.68 | -22.8 |
| 2.98 | -19.7 |
| 3.48 | -15.3 |
| 3.98 | -12.0 |
| 4.98 | -7.8 |
| 5.98 | -5.4 |
| 7.98 | -3.1 |

**Br[C@@H]1CCN1 and methanethiol (CS), N···S**

| distance (Å) | interaction energy (kcal/mol) |
| --- | --- |
| 3.03 | -2.3 |
| 3.23 | -3.4 |
| 3.43 | -3.7 |
| 3.63 | -3.5 |
| 3.83 | -3.2 |
| 4.13 | -2.5 |
| 4.43 | -1.9 |
| 4.93 | -1.2 |
| 5.43 | -0.7 |
| 6.43 | -0.3 |
| 7.43 | -0.1 |
| 9.43 | 0.0 |

**CC(=O)C(N)=O and water (O), O···H**

| distance (Å) | interaction energy (kcal/mol) |
| --- | --- |
| 1.52 | -3.8 |
| 1.72 | -8.8 |
| 1.92 | -9.9 |
| 2.12 | -9.3 |
| 2.32 | -8.1 |
| 2.62 | -6.1 |
| 2.92 | -4.4 |
| 3.42 | -2.5 |
| 3.92 | -1.5 |
| 4.92 | -0.6 |
| 5.92 | -0.3 |
| 7.92 | -0.1 |